## Reaction enthalpies from bond strengths (calculated, isolated molecules, 298.15 K, bond dissociation enthalpies in kcal/mol, from a machine-learned potential, ±0.5 kcal/mol)

CC(C)CC(=O)N(C)CCl + [H][H] -> CCCC(=O)N(C)CCl + C
Broken: C-C in CC(C)CC(=O)N(C)CCl 88.6, H-H in [H][H] 104.1
Formed: C-H in CCCC(=O)N(C)CCl 99.0, C-H in C 104.7
ΔH = 192.7 - 203.7 = -11.0 kcal/mol

CC(C)CC(=O)N(C)CO + C -> CC(C)C + CC(=O)N(C)CO
Broken: C-C in CC(C)CC(=O)N(C)CO 85.0, C-H in C 104.7
Formed: C-C in CC(C)C 88.2, C-H in CC(=O)N(C)CO 98.9
ΔH = 189.7 - 187.1 = 2.6 kcal/mol

CC(C)CC(=O)N(C)CS + Cl -> CC(C)Cl + CC(=O)N(C)CS
Broken: C-C in CC(C)CC(=O)N(C)CS 85.1, Cl-H in Cl 103.0
Formed: C-Cl in CC(C)Cl 85.3, C-H in CC(=O)N(C)CS 98.9
ΔH = 188.1 - 184.2 = 3.9 kcal/mol